Computed positions (Å), relaxed molecules. Atoms in the order of the SMILES, hydrogens last

O=C1[C@@H](CO)CC[C@@H]1C1CCC1

atom x y z
O1 -0.718 -1.589 -1.134
C2 -0.468 -1.050 -0.076
C3 -0.949 -1.537 1.283
C4 -0.932 -3.054 1.380
O5 -1.847 -3.652 0.489
C6 -0.055 -0.780 2.264
C7 0.197 0.562 1.566
C8 0.399 0.188 0.096
C9 0.101 1.280 -0.907
C10 0.989 2.545 -0.898
C11 0.859 2.583 -2.437
C12 0.483 1.086 -2.390
H13 -1.985 -1.195 1.387
H14 -1.218 -3.365 2.384
H15 0.089 -3.412 1.200
H16 -1.662 -3.279 -0.380
H17 0.890 -1.317 2.387
H18 -0.505 -0.672 3.248
H19 -0.689 1.195 1.659
H20 1.040 1.110 1.982
H21 1.433 -0.152 -0.050
H22 -0.950 1.569 -0.832
H23 0.654 3.407 -0.325
H24 2.008 2.291 -0.600
H25 0.011 3.193 -2.744
H26 1.733 2.874 -3.014
H27 -0.279 0.713 -3.068
H28 1.370 0.456 -2.474

C=CCCC(=O)[C@@H](O)[N+](=O)[O-]

atom x y z
C1 -1.985 -0.210 -1.392
C2 -1.860 -0.356 -0.074
C3 -1.076 -1.456 0.573
C4 0.224 -0.914 1.182
C5 1.153 -0.429 0.103
O6 1.450 -1.086 -0.868
C7 1.774 0.977 0.199
O8 2.756 1.155 -0.714
N9 0.599 1.943 -0.049
O10 0.405 2.307 -1.188
O11 -0.074 2.226 0.932
H12 -1.547 -0.924 -2.077
H13 -2.521 0.626 -1.816
H14 -2.295 0.386 0.587
H15 -0.829 -2.222 -0.161
H16 -1.657 -1.925 1.367
H17 0.754 -1.709 1.712
H18 0.021 -0.111 1.889
H19 2.102 1.224 1.206
H20 2.608 0.497 -1.411

C[Si](C)(C)C(=O)CCl

atom x y z
C1 1.931 0.535 -0.435
Si2 0.140 0.472 0.073
C3 -1.003 0.760 -1.373
C4 -0.203 1.673 1.451
C5 -0.207 -1.269 0.836
O6 0.012 -1.456 2.020
C7 -0.763 -2.426 0.016
Cl8 0.247 -2.663 -1.438
H9 2.138 -0.165 -1.243
H10 2.577 0.286 0.407
H11 2.192 1.538 -0.774
H12 -2.050 0.690 -1.071
H13 -0.828 0.038 -2.170
H14 -0.846 1.759 -1.783
H15 0.015 2.694 1.134
H16 0.414 1.443 2.319
H17 -1.247 1.632 1.763
H18 -1.770 -2.202 -0.329
H19 -0.747 -3.342 0.599

COC(=O)CCO[N+](=O)[O-]

atom x y z
C1 1.658 2.288 1.403
O2 0.362 1.727 1.154
C3 0.298 0.945 0.071
O4 1.232 0.717 -0.654
C5 -1.101 0.418 -0.140
C6 -1.095 -0.861 -0.939
O7 -0.537 -1.842 -0.044
N8 -0.349 -3.093 -0.646
O9 -0.706 -3.216 -1.790
O10 0.151 -3.893 0.091
H11 2.387 1.494 1.541
H12 1.965 2.913 0.568
H13 1.552 2.875 2.306
H14 -1.597 0.287 0.819
H15 -1.657 1.176 -0.694
H16 -0.465 -0.773 -1.820
H17 -2.100 -1.163 -1.225

O=C1C[C@@H](c2ccco2)C(=O)O1

atom x y z
O1 3.127 -2.372 -0.864
C2 2.319 -1.671 -0.350
C3 1.519 -0.540 -0.946
C4 0.887 0.157 0.256
C5 -0.527 0.566 0.098
C6 -1.195 1.724 0.313
C7 -2.567 1.460 -0.006
C8 -2.620 0.163 -0.389
O9 -1.382 -0.403 -0.335
C10 1.076 -0.858 1.383
O11 0.595 -0.855 2.467
O12 1.964 -1.834 0.979
H13 0.759 -0.980 -1.591
H14 2.160 0.092 -1.553
H15 1.462 1.036 0.547
H16 -0.768 2.647 0.663
H17 -3.395 2.144 0.043
H18 -3.414 -0.480 -0.717

OB(O)/C=C/C=C\C=C\C(F)(F)F

atom x y z
O1 1.659 0.412 -3.484
B2 1.123 -0.838 -3.452
O3 1.530 -1.667 -4.453
C4 0.115 -1.312 -2.351
C5 -0.038 -0.717 -1.151
C6 -0.954 -1.194 -0.136
C7 -1.140 -0.659 1.091
C8 -0.444 0.494 1.622
C9 -0.680 0.970 2.850
C10 0.032 2.151 3.410
F11 0.690 1.832 4.534
F12 -0.827 3.127 3.733
F13 0.924 2.670 2.562
H14 1.301 0.996 -2.817
H15 1.159 -2.545 -4.384
H16 -0.491 -2.199 -2.528
H17 0.560 0.157 -0.913
H18 -1.541 -2.065 -0.404
H19 -1.867 -1.123 1.746
H20 0.297 0.990 1.011
H21 -1.405 0.521 3.515